Conformers, computed (gas phase, atoms numbered as in the SMILES, hydrogens last, ±0.1 kcal/mol)

C(=C(\Sc1cccc2n[nH]nc12)C1CCCCC1)/[C@H]1CCSC1

conformer: shape, relative energy (kcal/mol)
1: C1-C2-S3-C4 28°; C2-S3-C4-C5 -124°; C1-C2-C13-C14 -102°; C2-C1-C19-C20 134°; C2 on C13 equatorial, 0.00
2: C1-C2-S3-C4 -87°; C2-S3-C4-C5 12°; C1-C2-C13-C14 -112°; C2-C1-C19-C20 145°; C2 on C13 equatorial, 0.49
3: C1-C2-S3-C4 -116°; C2-S3-C4-C5 -128°; C1-C2-C13-C14 -137°; C2-C1-C19-C20 140°; C2 on C13 equatorial, 0.78
4: C1-C2-S3-C4 -107°; C2-S3-C4-C5 -137°; C1-C2-C13-C14 124°; C2-C1-C19-C20 149°; C2 on C13 equatorial, 0.89
5: C1-C2-S3-C4 128°; C2-S3-C4-C5 -27°; C1-C2-C13-C14 -54°; C2-C1-C19-C20 116°; C2 on C13 equatorial, 1.42

O/N=C\n1cnc(NCc2cccnc2)c1

1: H17-O1-N2-C3 180°; N2-C3-N4-C5 2°; N6-C7-N8-C9 -159°; C7-N8-C9-C10 -75°; N8-C9-C10-C11 -34°, 0.00
2: H17-O1-N2-C3 179°; N2-C3-N4-C5 -179°; N6-C7-N8-C9 -160°; C7-N8-C9-C10 -75°; N8-C9-C10-C11 -39°, 0.16
3: H17-O1-N2-C3 180°; N2-C3-N4-C5 3°; N6-C7-N8-C9 -158°; C7-N8-C9-C10 -75°; N8-C9-C10-C11 157°, 0.82
4: H17-O1-N2-C3 -179°; N2-C3-N4-C5 -179°; N6-C7-N8-C9 164°; C7-N8-C9-C10 -178°; N8-C9-C10-C11 -56°, 0.90
5: H17-O1-N2-C3 180°; N2-C3-N4-C5 1°; N6-C7-N8-C9 164°; C7-N8-C9-C10 -179°; N8-C9-C10-C11 -57°, 0.95

CC(C)(C)/C=N/CC#N

1: C1-C2-C5-N6 1°; C5-N6-C7-C8 -119°, 0.00
2: C1-C2-C5-N6 -123°; C5-N6-C7-C8 -178°, 1.83

C/N=C(\[SiH3])CCF

1: N2-C3-C5-C6 -97°; C3-C5-C6-F7 -59°, 0.00
2: N2-C3-C5-C6 1°; C3-C5-C6-F7 -179°, 0.79
3: N2-C3-C5-C6 101°; C3-C5-C6-F7 175°, 0.98
4: N2-C3-C5-C6 -120°; C3-C5-C6-F7 60°, 1.19